**Bonds broken and formed, calculated (gas phase, 298.15 K, bond dissociation enthalpies in kcal/mol, machine-learned potential, ±0.6 kcal/mol)**

COc1ccc(CC(N)(O)C(F)F)cc1 + ClCl -> COc1ccc(CC(N)(O)C(F)F)cc1Cl + Cl; broken C-H in COc1ccc(CC(N)(O)C(F)F)cc1 112.6, Cl-Cl in ClCl 57.8; formed C-Cl in COc1ccc(CC(N)(O)C(F)F)cc1Cl 94.7, H-Cl in Cl 103.0; ΔH 170.4 - 197.7 = -27.3 kcal/mol

CP(C)C(C)(N)O + ClCl -> CP(C)C(N)(O)CCl + Cl; broken C-H in CP(C)C(C)(N)O 100.5, Cl-Cl in ClCl 57.8; formed C-Cl in CP(C)C(N)(O)CCl 83.9, H-Cl in Cl 103.0; ΔH 158.3 - 186.9 = -28.6 kcal/mol

CS(=O)(=O)CC(N)(O)S(C)(=O)=O + N -> CS(N)(=O)=O + CS(=O)(=O)CC(N)O; broken S-C in CS(=O)(=O)CC(N)(O)S(C)(=O)=O 63.4, N-H in N 107.2; formed S-N in CS(N)(=O)=O 78.4, C-H in CS(=O)(=O)CC(N)O 91.0; ΔH 170.6 - 169.4 = 1.2 kcal/mol